Heats of reaction, calculated (isolated molecules, 298.15 K, from a machine-learned potential, ±0.03 eV):

reaction: heat of reaction (eV)
CC(=O)Nc1ncc(CO)cn1 + water (O) -> acetic acid (CC(=O)O) + Nc1ncc(CO)cn1: -0.132
CC(=O)Nc1ncc(CO)cn1 + methane (C) -> ethane (CC) + O=CNc1ncc(CO)cn1: 0.300